**Computed electron affinities of radicals (isolated molecules, 298.15 K, ±0.6 kcal/mol)**

radical,anion,electron affinity (kcal/mol)
CN(C)CC(=O)N[CH]C(=O)O,CN(C)CC(=O)N[CH-]C(=O)O,40.4
CN(C)[CH]C(=O)NCC(=O)O,CN(C)[CH-]C(=O)NCC(=O)O,48.0
[CH2]C(=O)OCNc1cccc(C(=O)OC)c1,[CH2-]C(=O)OCNc1cccc(C(=O)OC)c1,50.3
[CH2]C(=O)NCOc1cccc(O)c1,[CH2-]C(=O)NCOc1cccc(O)c1,50.3
CP(C)c1cc(-c2ccc([NH])cc2)on1,CP(C)c1cc(-c2ccc([NH-])cc2)on1,51.9
COC(=O)c1cccc([N]COC(C)=O)c1,COC(=O)c1cccc([N-]COC(C)=O)c1,54.3
CC(=O)NCOc1cccc([O])c1,CC(=O)NCOc1cccc([O-])c1,57.3
CC(=O)[N]COc1cccc(O)c1,CC(=O)[N-]COc1cccc(O)c1,76.9
CN(C)CC(=O)[N]CC(=O)O,CN(C)CC(=O)[N-]CC(=O)O,87.3
CN(C)CC(=O)NCC([O])=O,CN(C)CC(=O)NCC(=O)[O-],90.0